Computed bond strengths (gas phase, 298.15 K, ±0.5 kcal/mol)

Nc1cccnc1Cl:

bond: radicals formed | bond dissociation enthalpy (kcal/mol)
N-H: [NH]c1cccnc1Cl + [H] (hydrogen atom) | 92.1
C-Cl: Nc1[c]nccc1 + [Cl] (chlorine atom) | 93.6
C-N: [NH2] (amino radical) + Clc1[c]cccn1 | 107.3
C-H: Nc1cc[c]nc1Cl + [H] (hydrogen atom) | 109.4
C-H: Nc1[c]ccnc1Cl + [H] (hydrogen atom) | 113.0
C-H: Nc1c[c]cnc1Cl + [H] (hydrogen atom) | 113.7

[O-][N+]#Cc1ccc(C(F)(F)F)cc1:

C-C: [O-][N+]#Cc1cc[c]cc1 + F[C](F)F | 109.7
C-C: [C]#[N+][O-] + FC(F)(F)c1cc[c]cc1 | 109.8
C-H: [O-][N+]#Cc1c[c]c(C(F)(F)F)cc1 + [H] (hydrogen atom) | 114.7
C-H: [O-][N+]#Cc1[c]cc(C(F)(F)F)cc1 + [H] (hydrogen atom) | 115.0
C-F: [O-][N+]#Cc1ccc([C](F)F)cc1 + [F] (fluorine atom) | 116.7

C=CC(OC)OC=N:

C-O: C=C[CH]OC + N=C[O] | 67.4
C-O: C=C[CH]OC=N + C[O] (methoxy radical) | 74.0
C-O: C=CC([O])OC=N + [CH3] (methyl radical) | 83.7
C-H: C=C[C](OC)OC=N + [H] (hydrogen atom) | 86.7
C-O: C=CC([O])OC + [CH]=N | 95.7
C-H: [CH2]OC(C=C)OC=N + [H] (hydrogen atom) | 97.4
N-H: C=CC(OC)OC=[N] + [H] (hydrogen atom) | 98.5
C-C: [CH]=C (vinyl radical) + CO[CH]OC=N | 99.2
C-H: C=CC(OC)O[C]=N + [H] (hydrogen atom) | 99.4
C-H: C=[C]C(OC)OC=N + [H] (hydrogen atom) | 111.1
C-H: [CH]=CC(OC)OC=N + [H] (hydrogen atom) | 111.3